## Enthalpies of homolysis, calculated (isolated molecules, 298.15 K, some bonds left out, ±0.03 eV)

### COc1cc(C(=O)C2CCCSC2)cc(C(C)(C)C)c1

| bond | radicals formed | enthalpy of homolysis (eV) |
| --- | --- | --- |
| C-O | methyl radical, [CH3] + CC(C)(C)c1cc([O])cc(C(=O)C2CCCSC2)c1 | 2.860 |
| C-O | methoxy radical, C[O] + CC(C)(C)c1c[c]cc(C(=O)C2CCCSC2)c1 | 4.444 |
| C-C | COc1c[c]cc(C(C)(C)C)c1 + O=[C]C1CCCSC1 | 4.272 |
| C-C | COc1cc([C]=O)cc(C(C)(C)C)c1 + [CH]1CCCSC1 | 3.569 |
| C-C | COc1c[c]cc(C(=O)C2CCCSC2)c1 + tert-butyl radical, C[C](C)C | 4.304 |
| C-C | COc1cc([C](C)C)cc(C(=O)C2CCCSC2)c1 + methyl radical, [CH3] | 3.314 |
| C-H | [CH2]Oc1cc(C(=O)C2CCCSC2)cc(C(C)(C)C)c1 + hydrogen atom, [H] | 4.280 |
| C-H | COc1[c]c(C(=O)C2CCCSC2)cc(C(C)(C)C)c1 + hydrogen atom, [H] | 4.986 |
| C-H | COc1cc(C(=O)[C]2CCCSC2)cc(C(C)(C)C)c1 + hydrogen atom, [H] | 3.898 |
| C-H | COc1cc(C(=O)C2[CH]CCSC2)cc(C(C)(C)C)c1 + hydrogen atom, [H] | 4.311 |
| C-H | COc1cc(C(=O)C2C[CH]CSC2)cc(C(C)(C)C)c1 + hydrogen atom, [H] | 4.253 |
| C-H | COc1cc(C(=O)C2CC[CH]SC2)cc(C(C)(C)C)c1 + hydrogen atom, [H] | 4.137 |
| C-H | COc1cc(C(=O)C2[CH]SCCC2)cc(C(C)(C)C)c1 + hydrogen atom, [H] | 4.098 |
| C-H | COc1cc(C(=O)C2CCCSC2)[c]c(C(C)(C)C)c1 + hydrogen atom, [H] | 4.804 |
| C-H | [CH2]C(C)(C)c1cc(OC)cc(C(=O)C2CCCSC2)c1 + hydrogen atom, [H] | 4.432 |
| C-H | COc1[c]c(C(C)(C)C)cc(C(=O)C2CCCSC2)c1 + hydrogen atom, [H] | 4.922 |

### COc1cc(C(=O)N(c2ccccn2)[Si](C)(C)C)n[nH]1

| bond | radicals formed | enthalpy of homolysis (eV) |
| --- | --- | --- |
| C-O | methyl radical, [CH3] + C[Si](C)(C)N(C(=O)c1cc([O])[nH]n1)c1ccccn1 | 2.443 |
| C-O | methoxy radical, C[O] + C[Si](C)(C)N(C(=O)c1c[c][nH]n1)c1ccccn1 | 4.687 |
| C-C | COc1c[c]n[nH]1 + C[Si](C)(C)N([C]=O)c1ccccn1 | 4.387 |
| C-N | COc1cc([C]=O)n[nH]1 + C[Si](C)(C)[N]c1ccccn1 | 3.772 |
| C-N | COc1cc(C(=O)[N][Si](C)(C)C)n[nH]1 + [c]1ccccn1 | 4.448 |
| N-Si | COc1cc(C(=O)[N]c2ccccn2)n[nH]1 + C[Si](C)C | 4.426 |
| C-Si | COc1cc(C(=O)N(c2ccccn2)[Si](C)C)n[nH]1 + methyl radical, [CH3] | 4.008 |
| C-H | [CH2]Oc1cc(C(=O)N(c2ccccn2)[Si](C)(C)C)n[nH]1 + hydrogen atom, [H] | 4.308 |
| C-H | COc1[c]c(C(=O)N(c2ccccn2)[Si](C)(C)C)n[nH]1 + hydrogen atom, [H] | 5.307 |
| C-H | COc1cc(C(=O)N(c2[c]cccn2)[Si](C)(C)C)n[nH]1 + hydrogen atom, [H] | 4.934 |
| C-H | COc1cc(C(=O)N(c2c[c]ccn2)[Si](C)(C)C)n[nH]1 + hydrogen atom, [H] | 4.860 |
| C-H | COc1cc(C(=O)N(c2cc[c]cn2)[Si](C)(C)C)n[nH]1 + hydrogen atom, [H] | 4.930 |
| C-H | COc1cc(C(=O)N(c2ccc[c]n2)[Si](C)(C)C)n[nH]1 + hydrogen atom, [H] | 4.655 |
| C-H | [CH2][Si](C)(C)N(C(=O)c1cc(OC)[nH]n1)c1ccccn1 + hydrogen atom, [H] | 4.399 |
| N-H | COC1=CC(C(=O)N(c2ccccn2)[Si](C)(C)C)=N[N]1 + hydrogen atom, [H] | 4.234 |

### COc1cc(C(=O)O)cc(C(=O)NC2CCCC(N(C)C)CN2)c1

| bond | radicals formed | enthalpy of homolysis (eV) |
| --- | --- | --- |
| C-O | methyl radical, [CH3] + CN(C)C1CCCC(NC(=O)c2cc([O])cc(C(=O)O)c2)NC1 | 2.953 |
| C-O | methoxy radical, C[O] + CN(C)C1CCCC(NC(=O)c2c[c]cc(C(=O)O)c2)NC1 | 4.435 |
| C-C | COc1c[c]cc(C(=O)NC2CCCC(N(C)C)CN2)c1 + O=[C]O | 4.640 |
| C-O | COc1cc([C]=O)cc(C(=O)NC2CCCC(N(C)C)CN2)c1 + hydroxyl radical, [OH] | 4.766 |
| C-C | COc1c[c]cc(C(=O)O)c1 + CN(C)C1CCCC(N[C]=O)NC1 | 4.395 |
| C-N | COc1cc([C]=O)cc(C(=O)O)c1 + CN(C)C1CCCC([NH])NC1 | 4.203 |
| C-N | COc1cc(C([NH])=O)cc(C(=O)O)c1 + CN(C)C1CCC[CH]NC1 | 3.912 |
| C-N | COc1cc(C(=O)O)cc(C(=O)NC2CCC[CH]CN2)c1 + C[N]C | 3.261 |
| C-N | C[N]C1CCCC(NC(=O)c2cc(OC)cc(C(=O)O)c2)NC1 + methyl radical, [CH3] | 3.351 |
| C-H | [CH2]Oc1cc(C(=O)O)cc(C(=O)NC2CCCC(N(C)C)CN2)c1 + hydrogen atom, [H] | 4.254 |
| C-H | COc1[c]c(C(=O)O)cc(C(=O)NC2CCCC(N(C)C)CN2)c1 + hydrogen atom, [H] | 4.940 |
| O-H | COc1cc(C([O])=O)cc(C(=O)NC2CCCC(N(C)C)CN2)c1 + hydrogen atom, [H] | 4.756 |
| C-H | COc1cc(C(=O)O)[c]c(C(=O)NC2CCCC(N(C)C)CN2)c1 + hydrogen atom, [H] | 4.898 |
| N-H | COc1cc(C(=O)O)cc(C(=O)[N]C2CCCC(N(C)C)CN2)c1 + hydrogen atom, [H] | 4.604 |
| C-H | COc1cc(C(=O)O)cc(C(=O)N[C]2CCCC(N(C)C)CN2)c1 + hydrogen atom, [H] | 3.842 |
| C-H | COc1cc(C(=O)O)cc(C(=O)NC2[CH]CCC(N(C)C)CN2)c1 + hydrogen atom, [H] | 4.250 |
| C-H | COc1cc(C(=O)O)cc(C(=O)NC2C[CH]CC(N(C)C)CN2)c1 + hydrogen atom, [H] | 4.257 |
| C-H | COc1cc(C(=O)O)cc(C(=O)NC2CC[CH]C(N(C)C)CN2)c1 + hydrogen atom, [H] | 4.239 |
| C-H | COc1cc(C(=O)O)cc(C(=O)NC2CCC[C](N(C)C)CN2)c1 + hydrogen atom, [H] | 3.910 |
| C-H | [CH2]N(C)C1CCCC(NC(=O)c2cc(OC)cc(C(=O)O)c2)NC1 + hydrogen atom, [H] | 3.961 |
| C-H | COc1cc(C(=O)O)cc(C(=O)NC2CCCC(N(C)C)[CH]N2)c1 + hydrogen atom, [H] | 3.998 |
| N-H | COc1cc(C(=O)O)cc(C(=O)NC2CCCC(N(C)C)C[N]2)c1 + hydrogen atom, [H] | 3.941 |
| C-H | COc1[c]c(C(=O)NC2CCCC(N(C)C)CN2)cc(C(=O)O)c1 + hydrogen atom, [H] | 5.014 |

### COc1cc(C(=O)O[Si](C)(C)CNO)cc(C(F)(Cl)CN)c1

| bond | radicals formed | enthalpy of homolysis (eV) |
| --- | --- | --- |
| C-O | methyl radical, [CH3] + C[Si](C)(CNO)OC(=O)c1cc([O])cc(C(F)(Cl)CN)c1 | 2.955 |
| C-O | methoxy radical, C[O] + C[Si](C)(CNO)OC(=O)c1c[c]cc(C(F)(Cl)CN)c1 | 4.465 |
| C-C | COc1c[c]cc(C(F)(Cl)CN)c1 + C[Si](C)(CNO)O[C]=O | 4.637 |
| O-Si | COc1cc(C([O])=O)cc(C(F)(Cl)CN)c1 + C[Si](C)CNO | 5.423 |
| C-Si | COc1cc(C(=O)O[Si](C)CNO)cc(C(F)(Cl)CN)c1 + methyl radical, [CH3] | 4.158 |
| C-Si | COc1cc(C(=O)O[Si](C)C)cc(C(F)(Cl)CN)c1 + [CH2]NO | 3.728 |
| C-N | [CH2][Si](C)(C)OC(=O)c1cc(OC)cc(C(F)(Cl)CN)c1 + [NH]O | 2.851 |
| N-O | COc1cc(C(=O)O[Si](C)(C)C[NH])cc(C(F)(Cl)CN)c1 + hydroxyl radical, [OH] | 2.601 |
| C-C | COc1c[c]cc(C(=O)O[Si](C)(C)CNO)c1 + NC[C](F)Cl | 4.414 |
| C-F | COc1cc([C](Cl)CN)cc(C(=O)O[Si](C)(C)CNO)c1 + fluorine atom, [F] | 4.495 |
| C-Cl | COc1cc([C](F)CN)cc(C(=O)O[Si](C)(C)CNO)c1 + chlorine atom, [Cl] | 3.223 |
| C-C | COc1cc([C](F)Cl)cc(C(=O)O[Si](C)(C)CNO)c1 + [CH2]N | 3.334 |
| C-N | [CH2]C(F)(Cl)c1cc(OC)cc(C(=O)O[Si](C)(C)CNO)c1 + amino radical, [NH2] | 3.844 |
| C-H | [CH2]Oc1cc(C(=O)O[Si](C)(C)CNO)cc(C(F)(Cl)CN)c1 + hydrogen atom, [H] | 4.281 |
| C-H | COc1[c]c(C(=O)O[Si](C)(C)CNO)cc(C(F)(Cl)CN)c1 + hydrogen atom, [H] | 4.992 |
| C-H | [CH2][Si](C)(CNO)OC(=O)c1cc(OC)cc(C(F)(Cl)CN)c1 + hydrogen atom, [H] | 4.413 |
| C-H | COc1cc(C(=O)O[Si](C)(C)[CH]NO)cc(C(F)(Cl)CN)c1 + hydrogen atom, [H] | 3.800 |
| N-H | COc1cc(C(=O)O[Si](C)(C)C[N]O)cc(C(F)(Cl)CN)c1 + hydrogen atom, [H] | 3.452 |
| O-H | COc1cc(C(=O)O[Si](C)(C)CN[O])cc(C(F)(Cl)CN)c1 + hydrogen atom, [H] | 3.191 |
| C-H | COc1cc(C(=O)O[Si](C)(C)CNO)[c]c(C(F)(Cl)CN)c1 + hydrogen atom, [H] | 4.991 |
| C-H | COc1cc(C(=O)O[Si](C)(C)CNO)cc(C(F)(Cl)[CH]N)c1 + hydrogen atom, [H] | 3.963 |
| N-H | COc1cc(C(=O)O[Si](C)(C)CNO)cc(C(F)(Cl)C[NH])c1 + hydrogen atom, [H] | 4.465 |
| C-H | COc1[c]c(C(F)(Cl)CN)cc(C(=O)O[Si](C)(C)CNO)c1 + hydrogen atom, [H] | 5.032 |

### COc1cc(C(F)(F)F)cc2scnc12

| bond | radicals formed | enthalpy of homolysis (eV) |
| --- | --- | --- |
| C-O | methyl radical, [CH3] + [O]c1cc(C(F)(F)F)cc2scnc12 | 2.846 |
| C-O | methoxy radical, C[O] + FC(F)(F)c1c[c]c2ncsc2c1 | 4.453 |
| C-C | COc1c[c]cc2scnc12 + F[C](F)F | 4.801 |
| C-F | COc1cc([C](F)F)cc2scnc12 + fluorine atom, [F] | 5.159 |
| C-H | [CH2]Oc1cc(C(F)(F)F)cc2scnc12 + hydrogen atom, [H] | 4.273 |
| C-H | COc1[c]c(C(F)(F)F)cc2scnc12 + hydrogen atom, [H] | 4.972 |
| C-H | COc1cc(C(F)(F)F)[c]c2scnc12 + hydrogen atom, [H] | 5.021 |
| C-H | COc1cc(C(F)(F)F)cc2s[c]nc12 + hydrogen atom, [H] | 4.800 |

### COc1cc(C(F)(F)F)cnc1O

| bond | radicals formed | enthalpy of homolysis (eV) |
| --- | --- | --- |
| C-O | methyl radical, [CH3] + [O]c1cc(C(F)(F)F)cnc1O | 2.669 |
| C-O | methoxy radical, C[O] + Oc1[c]cc(C(F)(F)F)cn1 | 4.417 |
| C-C | COc1c[c]cnc1O + F[C](F)F | 4.848 |
| C-F | COc1cc([C](F)F)cnc1O + fluorine atom, [F] | 5.213 |
| C-O | COc1[c]ncc(C(F)(F)F)c1 + hydroxyl radical, [OH] | 4.877 |
| C-H | [CH2]Oc1cc(C(F)(F)F)cnc1O + hydrogen atom, [H] | 4.275 |
| C-H | COc1[c]c(C(F)(F)F)cnc1O + hydrogen atom, [H] | 4.962 |
| C-H | COc1cc(C(F)(F)F)[c]nc1O + hydrogen atom, [H] | 4.804 |
| O-H | COc1cc(C(F)(F)F)cnc1[O] + hydrogen atom, [H] | 4.017 |

### COc1cc(C(N)=O)cc(O)c1CC(O)NN

| bond | radicals formed | enthalpy of homolysis (eV) |
| --- | --- | --- |
| C-O | methyl radical, [CH3] + NNC(O)Cc1c([O])cc(C(N)=O)cc1O | 2.757 |
| C-O | methoxy radical, C[O] + NNC(O)Cc1[c]cc(C(N)=O)cc1O | 4.474 |
| C-C | COc1c[c]cc(O)c1CC(O)NN + N[C]=O | 4.413 |
| C-N | COc1cc([C]=O)cc(O)c1CC(O)NN + amino radical, [NH2] | 4.281 |
| C-O | COc1cc(C(N)=O)c[c]c1CC(O)NN + hydroxyl radical, [OH] | 5.082 |
| C-C | COc1[c]c(O)cc(C(N)=O)c1 + [CH2]C(O)NN | 4.889 |
| C-C | [CH2]c1c(O)cc(C(N)=O)cc1OC + NN[CH]O | 3.394 |
| C-O | COc1cc(C(N)=O)cc(O)c1C[CH]NN + hydroxyl radical, [OH] | 4.277 |
| C-N | COc1cc(C(N)=O)cc(O)c1C[CH]O + [NH]N | 3.174 |
| N-N | COc1cc(C(N)=O)cc(O)c1CC([NH])O + amino radical, [NH2] | 2.938 |
| C-H | [CH2]Oc1cc(C(N)=O)cc(O)c1CC(O)NN + hydrogen atom, [H] | 4.275 |
| C-H | COc1[c]c(C(N)=O)cc(O)c1CC(O)NN + hydrogen atom, [H] | 4.939 |
| N-H | COc1cc(C([NH])=O)cc(O)c1CC(O)NN + hydrogen atom, [H] | 4.814 |
| C-H | COc1cc(C(N)=O)[c]c(O)c1CC(O)NN + hydrogen atom, [H] | 4.927 |
| O-H | COc1cc(C(N)=O)cc([O])c1CC(O)NN + hydrogen atom, [H] | 3.974 |
| C-H | COc1cc(C(N)=O)cc(O)c1[CH]C(O)NN + hydrogen atom, [H] | 4.040 |
| C-H | COc1cc(C(N)=O)cc(O)c1C[C](O)NN + hydrogen atom, [H] | 4.108 |
| N-H | COc1cc(C(N)=O)cc(O)c1CC(O)[N]N + hydrogen atom, [H] | 3.480 |
| N-H | COc1cc(C(N)=O)cc(O)c1CC(O)N[NH] + hydrogen atom, [H] | 3.546 |

### COc1cc(C(N)c2cnno2)nc(S(C)(=O)=O)c1

| bond | radicals formed | enthalpy of homolysis (eV) |
| --- | --- | --- |
| C-O | methyl radical, [CH3] + CS(=O)(=O)c1cc([O])cc(C(N)c2cnno2)n1 | 3.279 |
| C-O | methoxy radical, C[O] + CS(=O)(=O)c1c[c]cc(C(N)c2cnno2)n1 | 4.544 |
| C-C | COc1c[c]nc(S(C)(=O)=O)c1 + N[CH]c1cnno1 | 3.461 |
| C-N | COc1cc([CH]c2cnno2)nc(S(C)(=O)=O)c1 + amino radical, [NH2] | 2.910 |
| C-S | COc1c[c]nc(C(N)c2cnno2)c1 + C[S](=O)=O | 3.358 |
| C-S | COc1cc(C(N)c2cnno2)nc([S](=O)=O)c1 + methyl radical, [CH3] | 3.185 |
| C-H | [CH2]Oc1cc(C(N)c2cnno2)nc(S(C)(=O)=O)c1 + hydrogen atom, [H] | 4.331 |
| C-H | COc1[c]c(C(N)c2cnno2)nc(S(C)(=O)=O)c1 + hydrogen atom, [H] | 5.045 |
| C-H | COc1cc([C](N)c2cnno2)nc(S(C)(=O)=O)c1 + hydrogen atom, [H] | 3.089 |
| N-H | COc1cc(C([NH])c2cnno2)nc(S(C)(=O)=O)c1 + hydrogen atom, [H] | 4.478 |
| C-H | COc1cc(C(N)c2[c]nno2)nc(S(C)(=O)=O)c1 + hydrogen atom, [H] | 5.300 |
| C-H | [CH2]S(=O)(=O)c1cc(OC)cc(C(N)c2cnno2)n1 + hydrogen atom, [H] | 4.547 |
| C-H | COc1[c]c(S(C)(=O)=O)nc(C(N)c2cnno2)c1 + hydrogen atom, [H] | 5.037 |